# Deprotonation enthalpies of O=C(O)C1CCN(F)C1 (calculated, isolated molecules, 298.15 K, machine-learned potential, ±0.5 kcal/mol)

ion formed: atom, deprotonation enthalpy (kcal/mol)
- O=C([O-])C1CCN(F)C1: O, 337.8
- O=C(O)[C-]1CCN(F)C1: C, 361.6